Calculated effects of one substituent (gas phase, 298.15 K, from a machine-learned potential, ±0.5 kcal/mol)

Bond dissociation enthalpy:

substituent	molecule	product	bond dissociation enthalpy (kcal/mol)
vinyl	C=CC(N)C(=O)OCC(N)=O	C=CC(N)[C]=O + NC(=O)C[O]	97.0
tert-butyl	CC(C)(C)C(N)C(=O)OCC(N)=O	CC(C)(C)C(N)[C]=O + NC(=O)C[O]	97.2
dimethylamino	CN(C)C(N)C(=O)OCC(N)=O	CN(C)C(N)[C]=O + NC(=O)C[O]	97.2
H	NCC(=O)OCC(N)=O	NC[C]=O + NC(=O)C[O]	97.4
amino	NC(=O)COC(=O)C(N)N	NC(=O)C[O] + NC(N)[C]=O	98.6
methoxy	COC(N)C(=O)OCC(N)=O	COC(N)[C]=O + NC(=O)C[O]	98.7
trifluoromethyl	NC(=O)COC(=O)C(N)C(F)(F)F	NC(=O)C[O] + NC([C]=O)C(F)(F)F	98.8
benzyl	NC(=O)COC(=O)C(N)Cc1ccccc1	NC(=O)C[O] + NC([C]=O)Cc1ccccc1	99.2
cyano	N#CC(N)C(=O)OCC(N)=O	N#CC(N)[C]=O + NC(=O)C[O]	99.6
acetoxy	CC(=O)OC(N)C(=O)OCC(N)=O	CC(=O)OC(N)[C]=O + NC(=O)C[O]	99.7
phenyl	NC(=O)COC(=O)C(N)c1ccccc1	NC(=O)C[O] + NC([C]=O)c1ccccc1	99.9
chloro	NC(=O)COC(=O)C(N)Cl	NC(=O)C[O] + NC(Cl)[C]=O	100.5
bromo	NC(=O)COC(=O)C(N)Br	NC(=O)C[O] + NC(Br)[C]=O	100.9
hydroxymethyl	NC(=O)COC(=O)C(N)CO	NC(=O)C[O] + NC([C]=O)CO	101.5
hydroxy	NC(=O)COC(=O)C(N)O	NC(=O)C[O] + NC(O)[C]=O	101.5
aminomethyl	NCC(N)C(=O)OCC(N)=O	NCC(N)[C]=O + NC(=O)C[O]	101.6
nitro	NC(=O)COC(=O)C(N)[N+](=O)[O-]	NC(=O)C[O] + NC([C]=O)[N+](=O)[O-]	101.8
acetamido	CC(=O)NC(N)C(=O)OCC(N)=O	CC(=O)NC(N)[C]=O + NC(=O)C[O]	102.2
carboxy	NC(=O)COC(=O)C(N)C(=O)O	NC(=O)C[O] + NC([C]=O)C(=O)O	102.5
carbamoyl	NC(=O)COC(=O)C(N)C(N)=O	NC(=O)C[O] + NC(=O)C(N)[C]=O	104.2

Proton affinity:

substituent	molecule	product	proton affinity (kcal/mol)
cyano	CC(=O)Oc1cccc(NC(=O)CC#N)c1	CC(=O)Oc1cccc(NC(=[OH+])CC#N)c1	204.1
nitro	CC(=O)Oc1cccc(NC(=O)C[N+](=O)[O-])c1	CC(=O)Oc1cccc(NC(=[OH+])C[N+](=O)[O-])c1	208.1
fluoro	CC(=O)Oc1cccc(NC(=O)CF)c1	CC(=O)Oc1cccc(NC(=[OH+])CF)c1	209.0
ethynyl	C#CCC(=O)Nc1cccc(OC(C)=O)c1	C#CCC(=[OH+])Nc1cccc(OC(C)=O)c1	212.2
chloro	CC(=O)Oc1cccc(NC(=O)CCl)c1	CC(=O)Oc1cccc(NC(=[OH+])CCl)c1	213.2
bromo	CC(=O)Oc1cccc(NC(=O)CBr)c1	CC(=O)Oc1cccc(NC(=[OH+])CBr)c1	213.7
methylsulfonyl	CC(=O)Oc1cccc(NC(=O)CS(C)(=O)=O)c1	CC(=O)Oc1cccc(NC(=[OH+])CS(C)(=O)=O)c1	213.9
mercapto	CC(=O)Oc1cccc(NC(=O)CS)c1	CC(=O)Oc1cccc(NC(=[OH+])CS)c1	214.1
carboxy	CC(=O)Oc1cccc(NC(=O)CC(=O)O)c1	CC(=O)Oc1cccc(NC(=[OH+])CC(=O)O)c1	214.6
ethyl	CCCC(=O)Nc1cccc(OC(C)=O)c1	CCCC(=[OH+])Nc1cccc(OC(C)=O)c1	214.8
methylthio	CSCC(=O)Nc1cccc(OC(C)=O)c1	CSCC(=[OH+])Nc1cccc(OC(C)=O)c1	215.4
isopropyl	CC(=O)Oc1cccc(NC(=O)CC(C)C)c1	CC(=O)Oc1cccc(NC(=[OH+])CC(C)C)c1	215.7
cyclopropyl	CC(=O)Oc1cccc(NC(=O)CC2CC2)c1	CC(=O)Oc1cccc(NC(=[OH+])CC2CC2)c1	217.5
formyl	CC(=O)Oc1cccc(NC(=O)CC=O)c1	CC(=O)Oc1cccc(NC(=[OH+])CC=O)c1	217.8
methoxy	COCC(=O)Nc1cccc(OC(C)=O)c1	COCC(=[OH+])Nc1cccc(OC(C)=O)c1	218.0
hydroxy	CC(=O)Oc1cccc(NC(=O)CO)c1	CC(=O)Oc1cccc(NC(=[OH+])CO)c1	218.5
methyl	CCC(=O)Nc1cccc(OC(C)=O)c1	CCC(=[OH+])Nc1cccc(OC(C)=O)c1	219.1
tert-butyl	CC(=O)Oc1cccc(NC(=O)CC(C)(C)C)c1	CC(=O)Oc1cccc(NC(=[OH+])CC(C)(C)C)c1	221.2
acetyl	CC(=O)CC(=O)Nc1cccc(OC(C)=O)c1	CC(=O)CC(=[OH+])Nc1cccc(OC(C)=O)c1	222.2
amino	CC(=O)Oc1cccc(NC(=O)CN)c1	CC(=O)Oc1cccc(NC(=[OH+])CN)c1	222.8

substituent	molecule	product	proton affinity (kcal/mol)
cyano	N#CCNS(=O)(=O)CN	N#CCNS(=O)(=[OH+])CN	189.9
bromo	NCS(=O)(=O)NCBr	NCS(=O)(=[OH+])NCBr	190.5
nitro	NCS(=O)(=O)NC[N+](=O)[O-]	NCS(=O)(=[OH+])NC[N+](=O)[O-]	191.5
hydroxy	NCS(=O)(=O)NCO	NCS(=O)(=[OH+])NCO	195.9
mercapto	NCS(=O)(=O)NCS	NCS(=O)(=[OH+])NCS	196.1
H	CNS(=O)(=O)CN	CNS(=O)(=[OH+])CN	197.3
ethynyl	C#CCNS(=O)(=O)CN	C#CCNS(=O)(=[OH+])CN	197.7
cyclopropyl	NCS(=O)(=O)NCC1CC1	NCS(=O)(=[OH+])NCC1CC1	199.9
ethyl	CCCNS(=O)(=O)CN	CCCNS(=O)(=[OH+])CN	199.9
isopropyl	CC(C)CNS(=O)(=O)CN	CC(C)CNS(=O)(=[OH+])CN	200.0
methoxy	COCNS(=O)(=O)CN	COCNS(=O)(=[OH+])CN	200.3
tert-butyl	CC(C)(C)CNS(=O)(=O)CN	CC(C)(C)CNS(=O)(=[OH+])CN	200.7
carboxy	NCS(=O)(=O)NCC(=O)O	NCS(=O)(=[OH+])NCC(=O)O	201.2
phenyl	NCS(=O)(=O)NCc1ccccc1	NCS(=O)(=[OH+])NCc1ccccc1	201.6
benzyl	NCS(=O)(=O)NCCc1ccccc1	NCS(=O)(=[OH+])NCCc1ccccc1	201.7
methylsulfonyl	CS(=O)(=O)CNS(=O)(=O)CN	CS(=O)(=O)CNS(=O)(=[OH+])CN	201.9
acetyl	CC(=O)CNS(=O)(=O)CN	CC(=O)CNS(=O)(=[OH+])CN	202.2
formyl	NCS(=O)(=O)NCC=O	NCS(=O)(=[OH+])NCC=O	202.5
methoxycarbonyl	COC(=O)CNS(=O)(=O)CN	COC(=O)CNS(=O)(=[OH+])CN	207.2
hydroxymethyl	NCS(=O)(=O)NCCO	NCS(=O)(=[OH+])NCCO	208.0